Tree cut from silver, Ag28, computed

Root-mean-square spreads of the atoms along three axes (Å): as cut 3.6 × 2.6 × 1.8, relaxed 2.5 × 2.2 × 1.7

Energy released: 10.5 eV, error not measured